Deprotonation enthalpies, computed (isolated molecules, 298.15 K, machine-learned potential, ±0.6 kcal/mol):

C#CC(O)(CNC(C)=O)OC

ion formed	atom	deprotonation enthalpy (kcal/mol)
C#CC(O)(C[N-]C(C)=O)OC	N	347.5
C#CC([O-])(CNC(C)=O)OC	O	347.6
C#CC(O)(CNC([CH2-])=O)OC	C	361.9
[C-]#CC(O)(CNC(C)=O)OC	C	363.4

O=C(O)C1CC(C2CC2)C(=O)O1

ion formed	atom	deprotonation enthalpy (kcal/mol)
O=C([O-])C1CC(C2CC2)C(=O)O1	O	330.5
O=C1OC(C(=O)O)C[C-]1C1CC1	C	350.8
O=C(O)[C-]1CC(C2CC2)C(=O)O1	C	360.1

OCCC=CC1CO1

ion formed	atom	deprotonation enthalpy (kcal/mol)
[O-]CCC=CC1CO1	O	369.7

CN(C)c1cc(CN)cc(C=O)n1

ion formed	atom	deprotonation enthalpy (kcal/mol)
CN(C)c1cc(C[NH-])cc(C=O)n1	N	382.1

CC(=O)Nc1ccc(C(F)(F)F)[nH]1

ion formed	atom	deprotonation enthalpy (kcal/mol)
CC(=O)[N-]c1ccc(C(F)(F)F)[nH]1	N	335.2
CC(=O)Nc1ccc(C(F)(F)F)[n-]1	N	336.9
[CH2-]C(=O)Nc1ccc(C(F)(F)F)[nH]1	C	356.6

C[Si](C)(C)CC(=O)c1ccc(N)cc1

ion formed	atom	deprotonation enthalpy (kcal/mol)
C[Si](C)(C)CC(=O)c1ccc([NH-])cc1	N	350.6
C[Si](C)(C)[CH-]C(=O)c1ccc(N)cc1	C	355.6

CC(C)COC(=O)c1cccc(C(N)=O)c1

ion formed	atom	deprotonation enthalpy (kcal/mol)
CC(C)COC(=O)c1cccc(C([NH-])=O)c1	N	349.9